Conformers of NC(=O)c1cc(F)nc(-c2ccccc2)c1, calculated (gas phase, atoms numbered as in the SMILES, hydrogens last, from a machine-learned potential, ±0.4 kJ/mol)

conformer: shape | relative energy (kJ/mol)
1: H17-N1-C2-O3 -8°; N1-C2-C4-C5 20°; N8-C9-C10-C11 160° | 0.0
2: H17-N1-C2-O3 -8°; N1-C2-C4-C5 -157°; N8-C9-C10-C11 -156° | 0.8